Computed torsional profiles (gas phase, the rest relaxed at each angle, atoms numbered as in the SMILES, hydrogens last, ±0.4 kJ/mol):

N#C/C=C/O:

C3-C4-O5-H8 angle (degrees): energy (kJ/mol)
- 0: 0
- 30: 6
- 60: 19
- 90: 24
- 120: 17
- 150: 6
- 180: 2
- 210: 6
- 240: 17
- 270: 24
- 300: 19
- 330: 6

N#CC[C@@H]1C[C@@H]1C1CC1:

C2-C3-C4-C5 angle (degrees): energy (kJ/mol)
- 0: 4
- 30: 5
- 60: 13
- 90: 19
- 120: 7
- 150: 0
- 180: 5
- 210: 11
- 240: 7
- 270: 2
- 300: 4
- 330: 8